Computed interaction energies (isolated molecules, molecules kept rigid in the shapes that they have in contact, zero with the same shapes far apart, ±0.4 kJ/mol):

**CO[SiH2]P(C)C and furan, c1ccoc1, Si···O**

distance (Å),energy (kJ/mol)
3.07,-7.5
3.27,-14.4
3.47,-16.0
3.67,-15.2
3.87,-13.3
4.17,-10.3
4.47,-7.6
4.97,-4.5
5.47,-2.7
6.47,-1.1
7.47,-0.5
9.47,-0.1

**thiophene, c1ccsc1 and ethylene oxide, C1CO1, S···O**

distance (Å),energy (kJ/mol)
2.79,-8.7
2.99,-14.4
3.19,-15.6
3.39,-14.8
3.59,-13.1
3.89,-10.3
4.19,-7.8
4.69,-4.8
5.19,-3.0
6.19,-1.2
7.19,-0.6
9.19,-0.2

**chloride, [Cl-] and furan, c1ccoc1, Cl···H**

distance (Å),energy (kJ/mol)
1.95,-24.2
2.15,-35.9
2.35,-38.5
2.55,-36.9
2.75,-33.6
3.05,-27.9
3.35,-22.7
3.85,-16.0
4.35,-11.4
5.35,-6.0
6.35,-3.4
8.35,-1.5

**O=COCF and formaldehyde, C=O, C···O**

distance (Å),energy (kJ/mol)
2.86,-8.8
3.06,-17.5
3.26,-19.5
3.46,-18.4
3.66,-16.2
3.96,-12.6
4.26,-9.6
4.76,-6.2
5.26,-4.1
6.26,-2.1
7.26,-1.2
9.26,-0.5